## Enthalpies of isomers (calculated, isolated molecules, 298.15 K)

### C11H24N2O2 (±0.7 kcal/mol)

| isomer | enthalpy above the lowest of these (kcal/mol) |
| --- | --- |
| CN(C)[C@H]1CC[C@@](O)(CCO)[C@@H](CN)C1 | 0.0 |
| CN(CNCCO)[C@H]1CCC[C@H]1CCO | 16.4 |

### C7H11NO (±0.19 kcal/mol)

| isomer | enthalpy above the lowest of these (kcal/mol) |
| --- | --- |
| NC/C=C/C=C/[C@H]1CO1 | 0.0 |
| NC/C=C\C=C\[C@H]1CO1 | 1.7 |
| NC/C=C/C=C\[C@H]1CO1 | 1.7 |
| NC/C=C\C=C/[C@H]1CO1 | 3.3 |

### C11H14O2 (±0.6 kcal/mol)

| isomer | enthalpy above the lowest of these (kcal/mol) |
| --- | --- |
| CC(C)(Cc1ccccc1)C(=O)O | 0.0 |
| CC(C)COC(=O)c1ccccc1 | 8.0 |
| CCOC(=O)CCc1ccccc1 | 9.5 |
| Cc1ccc(CC(=O)[C@H](C)O)cc1 | 16.7 |
| O[C@H]1CC[C@@H](Oc2ccccc2)C1 | 26.6 |
| COc1ccc([C@H]2CC[C@@H]2O)cc1 | 47.2 |
| C=CC/C=C/C=C/C=C\OC(C)=O | 58.6 |
| C#CC/C=C/C(=O)OCC1CCC1 | 84.7 |

### C6H8O2 (±0.18 kcal/mol)

| isomer | enthalpy above the lowest of these (kcal/mol) |
| --- | --- |
| C=C[C@H](O)/C=C/C=O | 0.0 |
| C=C[C@H](O)/C=C\C=O | 2.6 |

### C4H10NP (±0.16 kcal/mol)

| isomer | enthalpy above the lowest of these (kcal/mol) |
| --- | --- |
| C/N=C/P(C)C | 0.0 |
| C/N=C\P(C)C | 2.7 |

### C4H7BrO2 (±0.17 kcal/mol)

| isomer | enthalpy above the lowest of these (kcal/mol) |
| --- | --- |
| OC/C=C/[C@H](O)Br | 0.0 |
| OC/C=C\[C@H](O)Br | 1.0 |